# Conformers of O=C(Nc1cccnc1)c1cccnn1, calculated (gas phase, atoms numbered as in the SMILES, hydrogens last, from a machine-learned potential, ±0.4 kJ/mol)

conformer  shape                                                                                ΔE (kJ/mol)
1          O1-C2-N3-C4 0°; C2-N3-C4-C5 0°; O1-C2-C10-C11 0°; hydrogen bond N3-H···N15 2.11 Å    0.00
2          O1-C2-N3-C4 0°; C2-N3-C4-C5 180°; O1-C2-C10-C11 0°; hydrogen bond N3-H···N15 2.11 Å  4.34